Conformers (computed, gas phase, atoms numbered as in the SMILES, hydrogens last, from a machine-learned potential, ±0.004 eV):

O=C(CC1CC1)[C@@H](O)[C@@H]1CO1:

conformer	shape	ΔE (eV)
1	O1-C2-C3-C4 103°; C2-C3-C4-C5 88°; O1-C2-C7-O8 -2°; C2-C7-O8-H20 1°; C2-C7-C9-C10 148°; hydrogen bond O8-H···O1 1.96 Å	0.000
2	O1-C2-C3-C4 -25°; C2-C3-C4-C5 -158°; O1-C2-C7-O8 -10°; C2-C7-O8-H20 7°; C2-C7-C9-C10 147°; hydrogen bond O8-H···O1 1.98 Å	0.021
3	O1-C2-C3-C4 121°; C2-C3-C4-C5 -143°; O1-C2-C7-O8 1°; C2-C7-O8-H20 -1°; C2-C7-C9-C10 147°; hydrogen bond O8-H···O1 1.97 Å	0.022
4	O1-C2-C3-C4 13°; C2-C3-C4-C5 88°; O1-C2-C7-O8 2°; C2-C7-O8-H20 -3°; C2-C7-C9-C10 147°; hydrogen bond O8-H···O1 1.97 Å	0.032
5	O1-C2-C3-C4 -88°; C2-C3-C4-C5 70°; O1-C2-C7-O8 1°; C2-C7-O8-H20 -2°; C2-C7-C9-C10 149°; hydrogen bond O8-H···O1 1.97 Å	0.034

O=C(CC1CC1)[C@@H](O)Cl:

conformer	shape	ΔE (eV)
1	O1-C2-C3-C4 148°; C2-C3-C4-C5 -76°; O1-C2-C7-O8 -10°; C2-C7-O8-H18 20°; hydrogen bond O8-H···O1 2.02 Å	0.000
2	O1-C2-C3-C4 13°; C2-C3-C4-C5 156°; O1-C2-C7-O8 -12°; C2-C7-O8-H18 21°; hydrogen bond O8-H···O1 2.02 Å	0.016
3	O1-C2-C3-C4 82°; C2-C3-C4-C5 -51°; O1-C2-C7-O8 -16°; C2-C7-O8-H18 24°; hydrogen bond O8-H···O1 2.06 Å	0.050
4	O1-C2-C3-C4 -49°; C2-C3-C4-C5 -32°; O1-C2-C7-O8 -13°; C2-C7-O8-H18 21°; hydrogen bond O8-H···O1 2.03 Å	0.079

18
O=C(CC1CC1)[C@@H](O)Cl conformer 1, 0.000 eV
O 1.253 0.133 2.288
C 0.404 -0.078 1.451
C -0.082 0.973 0.488
C -0.497 0.438 -0.858
C 0.572 0.043 -1.840
C -0.250 1.281 -2.073
C -0.214 -1.476 1.416
O 0.458 -2.336 2.224
Cl -1.940 -1.212 1.954
H -0.918 1.487 0.968
H 0.726 1.698 0.385
H -1.404 -0.151 -0.865
H 1.600 0.177 -1.534
H 0.394 -0.810 -2.477
H -0.984 1.258 -2.863
H 0.230 2.237 -1.924
H -0.302 -1.881 0.414
H 0.954 -1.782 2.847

18
O=C(CC1CC1)[C@@H](O)Cl conformer 2, 0.016 eV
O 1.889 0.474 -0.381
C 0.788 0.959 -0.258
C -0.495 0.186 -0.392
C -0.284 -1.300 -0.382
C -1.414 -2.191 0.043
C -0.214 -2.014 0.935
C 0.709 2.460 0.038
O 1.926 2.959 0.380
Cl 0.059 3.207 -1.494
H -1.163 0.487 0.421
H -0.979 0.520 -1.313
H 0.364 -1.673 -1.162
H -2.337 -1.717 0.345
H -1.534 -3.135 -0.463
H 0.476 -2.838 1.029
H -0.339 -1.422 1.830
H -0.029 2.707 0.794
H 2.578 2.332 0.029

18
O=C(CC1CC1)[C@@H](O)Cl conformer 3, 0.050 eV
O 1.962 0.233 -0.005
C 0.901 0.509 -0.519
C 0.005 -0.489 -1.190
C -0.851 -1.222 -0.169
C -0.234 -1.856 1.040
C -1.127 -0.657 1.200
C 0.430 1.960 -0.441
O 1.120 2.662 0.496
Cl 0.702 2.591 -2.132
H 0.627 -1.198 -1.734
H -0.634 0.033 -1.902
H -1.669 -1.766 -0.619
H 0.825 -1.705 1.191
H -0.613 -2.817 1.352
H -0.657 0.273 1.488
H -2.113 -0.803 1.614
H -0.639 2.054 -0.280
H 1.965 2.199 0.609

18
O=C(CC1CC1)[C@@H](O)Cl conformer 4, 0.079 eV
O -0.398 1.686 -0.253
C 0.554 0.939 -0.216
C 0.602 -0.427 -0.841
C -0.570 -1.339 -0.546
C -1.320 -1.278 0.753
C -1.997 -0.874 -0.530
C 1.807 1.441 0.502
O 1.744 2.775 0.745
Cl 1.849 0.450 2.036
H 0.674 -0.256 -1.920
H 1.527 -0.914 -0.529
H -0.416 -2.332 -0.944
H -1.063 -0.490 1.445
H -1.604 -2.210 1.214
H -2.184 0.177 -0.674
H -2.736 -1.543 -0.943
H 2.728 1.187 -0.012
H 0.803 3.006 0.713

O=C(CC1CC1)[C@@H](O)[N+](=O)[O-]:

conformer	shape	ΔE (eV)
1	O1-C2-C3-C4 111°; C2-C3-C4-C5 158°; O1-C2-C7-O8 -10°; C2-C7-O8-H20 20°; C2-C7-N9-O10 88°; hydrogen bond O8-H···O1 2.02 Å	0.000
2	O1-C2-C3-C4 -12°; C2-C3-C4-C5 -156°; O1-C2-C7-O8 -13°; C2-C7-O8-H20 21°; C2-C7-N9-O10 -90°; hydrogen bond O8-H···O1 2.03 Å	0.022
3	O1-C2-C3-C4 6°; C2-C3-C4-C5 158°; O1-C2-C7-O8 -9°; C2-C7-O8-H20 19°; C2-C7-N9-O10 89°; hydrogen bond O8-H···O1 2.01 Å	0.040
4	O1-C2-C3-C4 -83°; C2-C3-C4-C5 72°; O1-C2-C7-O8 -3°; C2-C7-O8-H20 16°; C2-C7-N9-O10 91°; hydrogen bond O8-H···O1 2.01 Å	0.046

O=C(CC1CC1)[C@@H](O)c1ccc([N+](=O)[O-])cc1:

conformer	shape	ΔE (eV)
1	O1-C2-C3-C4 -58°; C2-C3-C4-C5 -157°; O1-C2-C7-O8 -4°; C2-C7-O8-H26 0°; C2-C7-C9-C10 -77°; hydrogen bond O8-H···O1 1.96 Å	0.000
2	O1-C2-C3-C4 -85°; C2-C3-C4-C5 142°; O1-C2-C7-O8 1°; C2-C7-O8-H26 -4°; C2-C7-C9-C10 -80°; hydrogen bond O8-H···O1 1.95 Å	0.022
3	O1-C2-C3-C4 16°; C2-C3-C4-C5 158°; O1-C2-C7-O8 3°; C2-C7-O8-H26 -6°; C2-C7-C9-C10 97°; hydrogen bond O8-H···O1 1.96 Å	0.035
4	O1-C2-C3-C4 121°; C2-C3-C4-C5 -73°; O1-C2-C7-O8 0°; C2-C7-O8-H26 -3°; C2-C7-C9-C10 105°; hydrogen bond O8-H···O1 1.95 Å	0.045
5	O1-C2-C3-C4 105°; C2-C3-C4-C5 162°; O1-C2-C7-O8 -3°; C2-C7-O8-H26 0°; C2-C7-C9-C10 118°; hydrogen bond O8-H···O1 1.95 Å	0.050

O=C(CC1CCC1)[C@@H](O)C(F)F:

conformer	shape	ΔE (eV)
1	O1-C2-C3-C4 11°; C2-C3-C4-C5 175°; O1-C2-C8-O9 1°; C2-C8-O9-H23 1°; C2-C8-C10-F11 -43°; hydrogen bond O9-H···O1 1.95 Å	0.000
2	O1-C2-C3-C4 116°; C2-C3-C4-C5 -62°; O1-C2-C8-O9 1°; C2-C8-O9-H23 2°; C2-C8-C10-F11 -43°; hydrogen bond O9-H···O1 1.95 Å	0.016
3	O1-C2-C3-C4 95°; C2-C3-C4-C5 178°; O1-C2-C8-O9 -1°; C2-C8-O9-H23 3°; C2-C8-C10-F11 78°; hydrogen bond O9-H···O1 1.95 Å	0.022
4	O1-C2-C3-C4 11°; C2-C3-C4-C5 75°; O1-C2-C8-O9 2°; C2-C8-O9-H23 1°; C2-C8-C10-F11 -43°; hydrogen bond O9-H···O1 1.95 Å	0.034
5	O1-C2-C3-C4 -16°; C2-C3-C4-C5 -175°; O1-C2-C8-O9 -21°; C2-C8-O9-H23 17°; C2-C8-C10-F11 57°; hydrogen bond O9-H···O1 2.01 Å	0.059

O=C(CC1CCC1)[C@@H](O)[C@H]1CO1:

conformer	shape	ΔE (eV)
1	O1-C2-C3-C4 4°; C2-C3-C4-C5 -175°; O1-C2-C8-O9 4°; C2-C8-O9-H23 -1°; C2-C8-C10-C11 -125°; hydrogen bond O9-H···O1 1.95 Å	0.000
2	O1-C2-C3-C4 123°; C2-C3-C4-C5 -63°; O1-C2-C8-O9 4°; C2-C8-O9-H23 0°; C2-C8-C10-C11 -128°; hydrogen bond O9-H···O1 1.96 Å	0.023
3	O1-C2-C3-C4 3°; C2-C3-C4-C5 175°; O1-C2-C8-O9 166°; C2-C8-O9-H23 85°; C2-C8-C10-C11 -158°; hydrogen bond O9-H···O12 2.14 Å	0.041
4	O1-C2-C3-C4 2°; C2-C3-C4-C5 175°; O1-C2-C8-O9 171°; C2-C8-O9-H23 87°; C2-C8-C10-C11 -160°; hydrogen bond O9-H···O12 2.12 Å	0.041
5	O1-C2-C3-C4 -3°; C2-C3-C4-C5 -72°; O1-C2-C8-O9 168°; C2-C8-O9-H23 85°; C2-C8-C10-C11 -158°; hydrogen bond O9-H···O12 2.14 Å	0.044